Bond strengths of COC(=N)Cc1ccc([N+](=O)[O-])cc1 (computed, isolated molecules, 298.15 K, from a machine-learned potential, ±2 kJ/mol)

bond	radicals formed	bond dissociation enthalpy (kJ/mol)
C-O	methyl radical, [CH3] + N=C([O])Cc1ccc([N+](=O)[O-])cc1	332
C-O	methoxy radical, C[O] + N=[C]Cc1ccc([N+](=O)[O-])cc1	415
C-C	CO[C]=N + [CH2]c1ccc([N+](=O)[O-])cc1	342
C-C	[CH2]C(=N)OC + O=[N+]([O-])c1cc[c]cc1	409
C-H	[CH2]OC(=N)Cc1ccc([N+](=O)[O-])cc1 + hydrogen atom, [H]	416
N-H	COC(=[N])Cc1ccc([N+](=O)[O-])cc1 + hydrogen atom, [H]	414
C-H	COC(=N)[CH]c1ccc([N+](=O)[O-])cc1 + hydrogen atom, [H]	365
C-H	COC(=N)Cc1[c]cc([N+](=O)[O-])cc1 + hydrogen atom, [H]	476
C-H	COC(=N)Cc1c[c]c([N+](=O)[O-])cc1 + hydrogen atom, [H]	484
C-N	COC(=N)Cc1cc[c]cc1 + O=[N+][O-]	307